Bond lengths and angles, calculated (isolated molecules, atoms numbered as in the SMILES, hydrogens last):

CC(=O)Oc1ccc2c(C(N)=O)c[nH]c2c1

bond: length (Å)
C1-C2: 1.498
C2=O3: 1.198
C2-O4: 1.363
O4-C5: 1.393
C5:C6: 1.400
C6:C7: 1.382
C7:C8: 1.403
C8:C9: 1.442
C9-C10: 1.473
C10-N11: 1.372
C10=O12: 1.218
C9:C13: 1.370
C13:N14: 1.366
N14:C15: 1.376
C15:C16: 1.393
C16:C5: 1.379
C15:C8: 1.412

angle: value (degrees)
C1-C2-O3: 126.1
C1-C2-O4: 109.6
O3-C2-O4: 124.3
C2-O4-C5: 119.2
O4-C5-C6: 115.7
O4-C5-C16: 121.8
C6-C5-C16: 122.4
C5-C6-C7: 120.6
C6-C7-C8: 119.2
C7-C8-C9: 135.3
C7-C8-C15: 118.2
C9-C8-C15: 106.4
C8-C9-C10: 131.3
C8-C9-C13: 106.8

CC(=O)Oc1ccc2c(C)c[nH]c2c1

bond: length (Å)
C1-C2: 1.499
C2=O3: 1.199
C2-O4: 1.360
O4-C5: 1.396
C5:C6: 1.401
C6:C7: 1.383
C7:C8: 1.400
C8:C9: 1.437
C9-C10: 1.491
C9:C11: 1.365
C11:N12: 1.382
N12:C13: 1.370
C13:C14: 1.394
C14:C5: 1.379
C13:C8: 1.411

angle: value (degrees)
C1-C2-O3: 125.9
C1-C2-O4: 109.7
O3-C2-O4: 124.5
C2-O4-C5: 119.2
O4-C5-C6: 115.7
O4-C5-C14: 121.3
C6-C5-C14: 122.9
C5-C6-C7: 120.2
C6-C7-C8: 119.0
C7-C8-C9: 133.6
C7-C8-C13: 119.0
C9-C8-C13: 107.4
C8-C9-C10: 126.4
C8-C9-C11: 106.2